Conformers, calculated (gas phase, atoms numbered as in the SMILES, hydrogens last, ±0.004 eV)

Cc1nn(COc2c(C(F)F)nnn2C(F)F)cc1OC(F)(F)F:

conformer	shape	ΔE (eV)
1	N3-N4-C5-O6 68°; N4-C5-O6-C7 54°; C5-O6-C7-C8 68°; C7-C8-C9-F10 -76°; N13-N14-C15-F16 -51°	0.000
2	N3-N4-C5-O6 81°; N4-C5-O6-C7 69°; C5-O6-C7-C8 55°; C7-C8-C9-F10 39°; N13-N14-C15-F16 122°	0.011
3	N3-N4-C5-O6 69°; N4-C5-O6-C7 54°; C5-O6-C7-C8 70°; C7-C8-C9-F10 -70°; N13-N14-C15-F16 67°	0.039
4	N3-N4-C5-O6 -85°; N4-C5-O6-C7 76°; C5-O6-C7-C8 62°; C7-C8-C9-F10 -77°; N13-N14-C15-F16 119°	0.058
5	N3-N4-C5-O6 -85°; N4-C5-O6-C7 -180°; C5-O6-C7-C8 9°; C7-C8-C9-F10 -60°; N13-N14-C15-F16 64°	0.189

Cc1nn(C[P@@](C)CS)nc1C(N)=O:

conformer	shape	ΔE (eV)
1	N3-N4-C5-P6 -87°; N4-C5-P6-C7 -52°; C5-P6-C8-S9 68°; P6-C8-S9-H25 -85°; N10-C11-C12-N13 -1°	0.000
2	N3-N4-C5-P6 94°; N4-C5-P6-C7 -49°; C5-P6-C8-S9 67°; P6-C8-S9-H25 -79°; N10-C11-C12-N13 2°	0.010
3	N3-N4-C5-P6 91°; N4-C5-P6-C7 -44°; C5-P6-C8-S9 69°; P6-C8-S9-H25 60°; N10-C11-C12-N13 0°	0.011
4	N3-N4-C5-P6 81°; N4-C5-P6-C7 -174°; C5-P6-C8-S9 -45°; P6-C8-S9-H25 82°; N10-C11-C12-N13 0°	0.024
5	N3-N4-C5-P6 91°; N4-C5-P6-C7 -49°; C5-P6-C8-S9 -176°; P6-C8-S9-H25 -54°; N10-C11-C12-N13 0°	0.047

Cc1nn[nH]c1C(=O)NP(C)C:

conformer	shape	ΔE (eV)
1	N5-C6-C7-O8 2°; C6-C7-N9-P10 -179°; C7-N9-P10-C11 -52°	0.000
2	N5-C6-C7-O8 0°; C6-C7-N9-P10 176°; C7-N9-P10-C11 81°	0.085
3	N5-C6-C7-O8 -180°; C6-C7-N9-P10 0°; C7-N9-P10-C11 -130°	0.153
4	N5-C6-C7-O8 24°; C6-C7-N9-P10 35°; C7-N9-P10-C11 110°	0.178
5	N5-C6-C7-O8 -159°; C6-C7-N9-P10 -178°; C7-N9-P10-C11 52°	0.198

Cc1nnc(B(O)O)n1B(O)O:

conformer	shape	ΔE (eV)
1	N4-C5-B6-O7 -180°; C5-B6-O7-H16 180°; C5-B6-O8-H17 0°; C5-N9-B10-O11 0°; N9-B10-O11-H18 0°; hydrogen bond O8-H···N4 2.24 Å; hydrogen bond O11-H···O7 1.73 Å	0.000
2	N4-C5-B6-O7 -180°; C5-B6-O7-H16 0°; C5-B6-O8-H17 0°; C5-N9-B10-O11 178°; N9-B10-O11-H18 180°; hydrogen bond O7-H···O12 1.82 Å; hydrogen bond O8-H···N4 2.17 Å	0.381
3	N4-C5-B6-O7 18°; C5-B6-O7-H16 -2°; C5-B6-O8-H17 17°; C5-N9-B10-O11 12°; N9-B10-O11-H18 9°; hydrogen bond O11-H···O8 2.21 Å	0.416
4	N4-C5-B6-O7 -14°; C5-B6-O7-H16 2°; C5-B6-O8-H17 -175°; C5-N9-B10-O11 156°; N9-B10-O11-H18 174°; hydrogen bond O7-H···N4 2.27 Å	0.453

Cc1nnc(B(OC/C=N/O)OC(=O)NCC(F)(F)F)o1:

conformer	shape	ΔE (eV)
1	N4-C5-B6-O7 -155°; C5-B6-O7-C8 179°; B6-O7-C8-C9 -106°; O7-C8-C9-N10 124°; C9-N10-O11-H28 180°	0.000
2	N4-C5-B6-O7 -160°; C5-B6-O7-C8 24°; B6-O7-C8-C9 83°; O7-C8-C9-N10 -2°; C9-N10-O11-H28 -177°; hydrogen bond N15-H···N10 2.03 Å	0.062
3	N4-C5-B6-O7 141°; C5-B6-O7-C8 -4°; B6-O7-C8-C9 146°; O7-C8-C9-N10 122°; C9-N10-O11-H28 179°	0.101
4	N4-C5-B6-O7 29°; C5-B6-O7-C8 -177°; B6-O7-C8-C9 -38°; O7-C8-C9-N10 -88°; C9-N10-O11-H28 177°	0.166
5	N4-C5-B6-O7 -2°; C5-B6-O7-C8 2°; B6-O7-C8-C9 176°; O7-C8-C9-N10 123°; C9-N10-O11-H28 0°	0.202

Cc1nnc(B(OC/C=N\O)OC(=O)NCC(F)(F)F)o1:

conformer	shape	ΔE (eV)
1	N4-C5-B6-O7 -177°; C5-B6-O7-C8 -174°; B6-O7-C8-C9 -109°; O7-C8-C9-N10 -173°; C9-N10-O11-H28 -179°	0.000
2	N4-C5-B6-O7 -6°; C5-B6-O7-C8 -9°; B6-O7-C8-C9 -123°; O7-C8-C9-N10 -176°; C9-N10-O11-H28 -180°	0.000
3	N4-C5-B6-O7 141°; C5-B6-O7-C8 -4°; B6-O7-C8-C9 94°; O7-C8-C9-N10 -179°; C9-N10-O11-H28 -179°	0.036
4	N4-C5-B6-O7 5°; C5-B6-O7-C8 -172°; B6-O7-C8-C9 -109°; O7-C8-C9-N10 -173°; C9-N10-O11-H28 178°	0.064